**Conformers, computed (isolated molecules, atoms numbered as in the SMILES, hydrogens last, ±0.4 kJ/mol)**

**CC[C@@H]1CCC=C1C(=O)OC**

conformer: shape | ΔE (kJ/mol)
1: C1-C2-C3-C4 -73°; C6-C7-C8-O9 -179°; C7-C8-O10-C11 180° | 0.0
2: C1-C2-C3-C4 58°; C6-C7-C8-O9 179°; C7-C8-O10-C11 179° | 0.9
3: C1-C2-C3-C4 58°; C6-C7-C8-O9 -3°; C7-C8-O10-C11 -179° | 3.1
4: C1-C2-C3-C4 175°; C6-C7-C8-O9 167°; C7-C8-O10-C11 178° | 3.7

**CC[C@@H]1CCC=C1C(N)=O**

1: C1-C2-C3-C4 -63°; C6-C7-C8-N9 -31°; C7-C8-N9-H22 -173° | 0.0
2: C1-C2-C3-C4 57°; C6-C7-C8-N9 -12°; C7-C8-N9-H22 -20° | 2.4
3: C1-C2-C3-C4 -75°; C6-C7-C8-N9 176°; C7-C8-N9-H22 -173° | 3.6
4: C1-C2-C3-C4 57°; C6-C7-C8-N9 173°; C7-C8-N9-H22 -171° | 4.4
5: C1-C2-C3-C4 -63°; C6-C7-C8-N9 154°; C7-C8-N9-H22 -14° | 6.6

**CC[C@@H]1CCC=C1CC(C)=O**

1: C1-C2-C3-C4 -62°; C6-C7-C8-C9 115°; C7-C8-C9-C10 -73° | 0.0
2: C1-C2-C3-C4 -63°; C6-C7-C8-C9 120°; C7-C8-C9-C10 168° | 2.4
3: C1-C2-C3-C4 60°; C6-C7-C8-C9 123°; C7-C8-C9-C10 -73° | 2.6
4: C1-C2-C3-C4 -62°; C6-C7-C8-C9 118°; C7-C8-C9-C10 -171° | 2.7
5: C1-C2-C3-C4 -62°; C6-C7-C8-C9 -107°; C7-C8-C9-C10 54° | 2.8

**CC[C@@H]1CCC=C1CO**

1: C1-C2-C3-C4 -62°; C6-C7-C8-O9 120°; C7-C8-O9-H23 -57° | 0.0
2: C1-C2-C3-C4 -63°; C6-C7-C8-O9 6°; C7-C8-O9-H23 54° | 2.1
3: C1-C2-C3-C4 59°; C6-C7-C8-O9 10°; C7-C8-O9-H23 54° | 3.6
4: C1-C2-C3-C4 -63°; C6-C7-C8-O9 123°; C7-C8-O9-H23 174° | 4.1
5: C1-C2-C3-C4 -62°; C6-C7-C8-O9 3°; C7-C8-O9-H23 -177° | 5.3